## Calculated enthalpies of homolysis (isolated molecules, 298.15 K, some bonds left out, ±0.03 eV)

### O=C1NC(=O)C(C(F)(F)F)C1c1ccncc1

| bond | radicals formed | enthalpy of homolysis (eV) |
| --- | --- | --- |
| C-C | O=C1[CH]C(c2ccncc2)C(=O)N1 + F[C](F)F | 3.912 |
| C-F | O=C1NC(=O)C(c2ccncc2)C1[C](F)F + fluorine atom, [F] | 5.473 |
| C-C | O=C1[CH]C(C(F)(F)F)C(=O)N1 + [c]1ccncc1 | 4.185 |
| N-H | O=C1[N]C(=O)C(C(F)(F)F)C1c1ccncc1 + hydrogen atom, [H] | 5.340 |
| C-H | O=C1NC(=O)C(c2ccncc2)[C]1C(F)(F)F + hydrogen atom, [H] | 4.213 |
| C-H | O=C1NC(=O)C(C(F)(F)F)[C]1c1ccncc1 + hydrogen atom, [H] | 3.676 |
| C-H | O=C1NC(=O)C(C(F)(F)F)C1c1[c]cncc1 + hydrogen atom, [H] | 4.873 |
| C-H | O=C1NC(=O)C(C(F)(F)F)C1c1c[c]ncc1 + hydrogen atom, [H] | 4.667 |

### O=C1NC(=O)C(C2CC2)C1S

| bond | radicals formed | enthalpy of homolysis (eV) |
| --- | --- | --- |
| C-C | O=C1[CH]C(S)C(=O)N1 + [CH]1CC1 | 4.074 |
| C-S | O=C1[CH]C(C2CC2)C(=O)N1 + sulfanyl radical, [SH] | 2.956 |
| C-H | O=C1NC(=O)C(S)[C]1C1CC1 + hydrogen atom, [H] | 3.766 |
| C-H | O=C1NC(=O)C([C]2CC2)C1S + hydrogen atom, [H] | 4.601 |
| C-H | O=C1NC(=O)C(C2[CH]C2)C1S + hydrogen atom, [H] | 4.727 |
| C-H | O=C1NC(=O)C(C2CC2)[C]1S + hydrogen atom, [H] | 3.583 |
| S-H | O=C1NC(=O)C(C2CC2)C1[S] + hydrogen atom, [H] | 3.858 |

### O=C1NC(=O)C(C2CC2)C1c1ccc(Cl)cc1

| bond | radicals formed | enthalpy of homolysis (eV) |
| --- | --- | --- |
| C-C | O=C1[CH]C(c2ccc(Cl)cc2)C(=O)N1 + [CH]1CC1 | 4.072 |
| C-C | O=C1[CH]C(C2CC2)C(=O)N1 + Clc1cc[c]cc1 | 4.235 |
| C-Cl | O=C1NC(=O)C(C2CC2)C1c1cc[c]cc1 + chlorine atom, [Cl] | 4.206 |
| N-H | O=C1[N]C(=O)C(C2CC2)C1c1ccc(Cl)cc1 + hydrogen atom, [H] | 5.222 |
| C-H | O=C1NC(=O)C(c2ccc(Cl)cc2)[C]1C1CC1 + hydrogen atom, [H] | 3.764 |
| C-H | O=C1NC(=O)C(c2ccc(Cl)cc2)C1[C]1CC1 + hydrogen atom, [H] | 4.613 |
| C-H | O=C1NC(=O)C(C2[CH]C2)C1c1ccc(Cl)cc1 + hydrogen atom, [H] | 4.732 |
| C-H | O=C1NC(=O)C(C2CC2)[C]1c1ccc(Cl)cc1 + hydrogen atom, [H] | 3.544 |
| C-H | O=C1NC(=O)C(C2CC2)C1c1[c]cc(Cl)cc1 + hydrogen atom, [H] | 4.907 |
| C-H | O=C1NC(=O)C(C2CC2)C1c1c[c]c(Cl)cc1 + hydrogen atom, [H] | 4.969 |

### O=C1NC(=O)C(C2CCC2)C1B(O)O

| bond | radicals formed | enthalpy of homolysis (eV) |
| --- | --- | --- |
| C-C | O=C1[CH]C(B(O)O)C(=O)N1 + [CH]1CCC1 | 3.689 |
| C-B | O=C1[CH]C(C2CCC2)C(=O)N1 + O[B]O | 4.470 |
| B-O | O=C1NC(=O)C(C2CCC2)C1[B]O + hydroxyl radical, [OH] | 6.559 |
| N-H | O=C1[N]C(=O)C(C2CCC2)C1B(O)O + hydrogen atom, [H] | 5.314 |
| C-H | O=C1NC(=O)C(B(O)O)[C]1C1CCC1 + hydrogen atom, [H] | 3.901 |
| C-H | O=C1NC(=O)C([C]2CCC2)C1B(O)O + hydrogen atom, [H] | 4.285 |
| C-H | O=C1NC(=O)C(C2[CH]CC2)C1B(O)O + hydrogen atom, [H] | 4.327 |
| C-H | O=C1NC(=O)C(C2C[CH]C2)C1B(O)O + hydrogen atom, [H] | 4.324 |
| C-H | O=C1NC(=O)C(C2CCC2)[C]1B(O)O + hydrogen atom, [H] | 3.896 |
| O-H | [O]B(O)C1C(=O)NC(=O)C1C1CCC1 + hydrogen atom, [H] | 5.075 |